**Reaction enthalpies from bond strengths, computed (gas phase, 298.15 K, bond dissociation enthalpies in kJ/mol, ±2 kJ/mol)**

CC(=O)N1CCC(N(C)C)C1 + O -> CN(C)C1CCN(O)C1 + CC=O; broken N-C in CC(=O)N1CCC(N(C)C)C1 379.5, O-H in O 496.4; formed N-O in CN(C)C1CCN(O)C1 248.6, C-H in CC=O 372.9; ΔH 875.9 - 621.5 = 254.4 kJ/mol

CC(=O)NC1CCN(C(C)(C)C)C1 + F -> CC(C)(C)F + CC(=O)NC1CCNC1; broken C-N in CC(=O)NC1CCN(C(C)(C)C)C1 317.7, F-H in F 570.3; formed C-F in CC(C)(C)F 488.6, N-H in CC(=O)NC1CCNC1 388.0; ΔH 888.0 - 876.6 = 11.4 kJ/mol

CC(=O)NC1CCN(C)C1 + N -> CN1CCC(N)C1 + CC(N)=O; broken C-N in CC(=O)NC1CCN(C)C1 398.5, N-H in N 448.6; formed C-N in CN1CCC(N)C1 355.4, N-H in CC(N)=O 466.9; ΔH 847.1 - 822.3 = 24.8 kJ/mol

CC(=O)NC1CCN(C=O)C1 + Cl -> CC(=O)NC1CCN(Cl)C1 + C=O; broken N-C in CC(=O)NC1CCN(C=O)C1 385.9, Cl-H in Cl 431.1; formed N-Cl in CC(=O)NC1CCN(Cl)C1 232.6, C-H in C=O 368.5; ΔH 817.0 - 601.1 = 215.9 kJ/mol